Bond lengths and angles of C#C[C@@]12CCCC[C@@H]1CC[C@H]2NS(=O)(=O)c1cocn1 (calculated, isolated molecules, atoms numbered as in the SMILES, hydrogens last)

bond: length (Å)
C1#C2: 1.207
C2-C3: 1.468
C3-C4: 1.533
C4-C5: 1.524
C5-C6: 1.524
C6-C7: 1.523
C7-C8: 1.530
C8-C9: 1.540
C9-C10: 1.546
C10-C11: 1.536
C11-N12: 1.451
N12-S13: 1.605
S13=O14: 1.425
S13=O15: 1.424
S13-C16: 1.749
C16:C17: 1.350
C17:O18: 1.362
O18:C19: 1.353
C19:N20: 1.288
C8-C3: 1.546
N20:C16: 1.389
C11-C3: 1.545

angle: value (degrees)
C1-C2-C3: 178.7
C2-C3-C4: 109.4
C2-C3-C8: 109.5
C2-C3-C11: 108.1
C4-C3-C8: 114.6
C4-C3-C11: 113.9
C8-C3-C11: 101.0
C3-C4-C5: 113.0
C4-C5-C6: 110.8
C5-C6-C7: 110.4
C6-C7-C8: 112.5
C7-C8-C9: 111.5
C7-C8-C3: 111.6
C9-C8-C3: 103.6